Calculated effects of one substituent (isolated molecules, 298.15 K, machine-learned potential, ±0.02 eV)

**Bond dissociation enthalpy**

substituent	molecule	product	bond dissociation enthalpy (eV)
bromo	NC(=O)N1CCC(Br)C1	NC(=O)N1[CH]C(Br)CC1 + [H]	3.774
tert-butyl	CC(C)(C)C1CCN(C(N)=O)C1	CC(C)(C)C1[CH]N(C(N)=O)CC1 + [H]	3.957
cyano	N#CC1CCN(C(N)=O)C1	N#CC1[CH]N(C(N)=O)CC1 + [H]	3.975
dimethylamino	CN(C)C1CCN(C(N)=O)C1	CN(C)C1[CH]N(C(N)=O)CC1 + [H]	3.979
ethynyl	C#CC1CCN(C(N)=O)C1	C#CC1[CH]N(C(N)=O)CC1 + [H]	3.983

**Deprotonation enthalpy**

substituent	molecule	product	deprotonation enthalpy (eV)
fluoro	OC(O)(F)CC1CO1	[O-]C(O)(F)CC1CO1	14.974
chloromethyl	OC(O)(CCl)CC1CO1	[O-]C(O)(CCl)CC1CO1	15.182
dimethylamino	CN(C)C(O)(O)CC1CO1	CN(C)C([O-])(O)CC1CO1	15.382
allyl	C=CCC(O)(O)CC1CO1	C=CCC([O-])(O)CC1CO1	15.494
H	OC(O)CC1CO1	[O-]C(O)CC1CO1	15.621

**Hydrolysis of the C(=O)-N bond with O**

substituent	molecule	product	reaction enthalpy (eV)
acetoxy	COC(NC(=O)c1ccccc1)OC(C)=O	COC(N)OC(C)=O + O=C(O)c1ccccc1	0.068
trifluoromethyl	COC(NC(=O)c1ccccc1)C(F)(F)F	COC(N)C(F)(F)F + O=C(O)c1ccccc1	0.109
vinyl	C=CC(NC(=O)c1ccccc1)OC	C=CC(N)OC + O=C(O)c1ccccc1	0.176
acetyl	COC(NC(=O)c1ccccc1)C(C)=O	COC(N)C(C)=O + O=C(O)c1ccccc1	0.220
hydroxymethyl	COC(CO)NC(=O)c1ccccc1	COC(N)CO + O=C(O)c1ccccc1	0.241